Distorted molecules, calculated positions (Å), relaxed positions (Å), forces (eV/Å, ±0.009) and work on the way back, half of force times distance (eV). Atoms in the order of the SMILES, hydrogens last

## N#C[C@H]1CC[C@@H](C(F)F)CC1

atom x y z x0 y0 z0 Fx Fy Fz work
N1 2.870 1.002 1.084 3.082 0.959 0.956 25.954 9.853 -2.636 2.708
C2 1.934 0.626 1.145 2.006 0.715 1.307 -24.544 -8.264 3.466 -0.971
C3 0.635 0.349 1.690 0.629 0.397 1.706 -2.389 4.663 0.248 0.121
C4 -0.529 1.452 1.014 -0.353 1.357 1.024 7.344 0.280 3.173 0.649
C5 -0.517 1.155 -0.313 -0.388 1.146 -0.485 5.122 -0.642 -7.743 0.999
C6 -0.824 -0.143 -0.842 -0.725 -0.305 -0.826 0.956 -6.549 1.269 0.588
C7 -0.631 -0.476 -2.451 -0.738 -0.507 -2.318 -23.244 -4.737 12.639 2.157
F8 -1.253 -1.690 -2.735 -1.100 -1.784 -2.621 3.141 -1.675 0.862 0.368
F9 -1.700 0.183 -2.934 -1.660 0.308 -2.900 -0.111 3.850 -1.502 0.213
C10 0.062 -1.138 -0.086 0.262 -1.265 -0.166 3.946 -3.170 -7.720 0.905
C11 0.288 -0.980 1.280 0.299 -1.058 1.343 -4.992 -1.202 5.479 0.192
H12 0.500 0.705 2.773 0.574 0.524 2.788 0.930 -1.380 -1.371 0.149
H13 -0.082 2.439 1.254 -0.089 2.388 1.256 -1.100 -0.468 0.055 0.016
H14 -1.347 1.118 1.450 -1.345 1.169 1.444 -4.012 -0.680 2.398 -0.029
H15 0.663 1.263 -1.104 0.589 1.398 -0.908 -2.676 0.568 2.870 0.419
H16 -1.137 1.576 -0.940 -1.118 1.815 -0.937 -3.165 4.551 -2.563 0.510
H17 -1.805 -0.537 -0.467 -1.738 -0.532 -0.476 -0.080 0.743 -1.207 0.005
H18 0.076 -0.277 -2.815 0.225 -0.312 -2.792 18.354 4.302 -9.546 1.182
H19 -0.123 -2.237 -0.518 -0.011 -2.295 -0.392 0.209 2.192 1.509 0.043
H20 1.269 -0.923 -0.698 1.261 -1.097 -0.578 -2.922 -0.577 1.730 0.166
H21 -0.701 -1.244 1.920 -0.681 -1.289 1.770 1.295 0.548 -1.554 0.117
H22 0.896 -1.588 1.843 1.022 -1.730 1.804 1.982 -2.204 0.144 0.279

Sum of the work: 10.786 eV. Energy above the relaxed shape: 10.875 eV

## OCCO/C=C/Oc1ccccc1

atom x y z x0 y0 z0 Fx Fy Fz work
O1 2.519 3.112 -2.861 2.519 3.112 -2.861 0.045 0.031 0.046 0.000
C2 3.275 2.177 -2.119 3.275 2.177 -2.119 1.149 1.162 0.930 0.000
C3 2.390 1.258 -1.318 2.390 1.258 -1.318 2.418 2.226 1.035 0.000
O4 1.786 0.711 -2.362 1.606 0.538 -2.258 -6.197 -6.053 0.443 1.104
C5 0.702 -0.331 -1.744 0.702 -0.331 -1.744 1.811 1.825 -1.837 0.000
C6 0.511 -0.615 -0.454 0.511 -0.615 -0.454 0.368 0.282 -0.304 0.000
O7 -0.367 -1.627 -0.136 -0.367 -1.627 -0.136 0.225 0.173 -0.289 0.000
C8 -1.282 -1.367 0.851 -1.282 -1.367 0.851 -0.122 0.053 0.195 0.000
C9 -1.929 -2.477 1.388 -1.929 -2.477 1.388 0.049 -0.028 -0.043 0.000
C10 -2.878 -2.301 2.383 -2.878 -2.301 2.383 -0.015 -0.015 0.010 0.000
C11 -3.185 -1.025 2.849 -3.185 -1.025 2.849 0.000 0.009 0.018 0.000
C12 -2.537 0.074 2.303 -2.537 0.074 2.303 -0.009 0.011 -0.004 0.000
C13 -1.586 -0.086 1.297 -1.586 -0.086 1.297 0.024 -0.028 -0.027 0.000
H14 1.901 2.609 -3.397 1.901 2.609 -3.397 0.028 -0.009 0.041 0.000
H15 3.915 1.579 -2.774 3.915 1.579 -2.774 -0.064 -0.034 0.070 0.000
H16 3.911 2.749 -1.445 3.911 2.749 -1.445 0.133 0.188 -0.141 0.000
H17 1.735 1.833 -0.658 1.735 1.833 -0.658 -0.136 0.026 0.021 0.000
H18 2.988 0.563 -0.720 2.988 0.563 -0.720 0.033 -0.118 0.024 0.000
H19 0.130 -0.832 -2.510 0.130 -0.832 -2.510 0.234 0.221 -0.191 0.000
H20 1.035 -0.161 0.373 1.035 -0.161 0.373 0.003 0.039 0.035 0.000
H21 -1.674 -3.459 1.016 -1.674 -3.459 1.016 -0.007 0.008 0.009 0.000
H22 -3.378 -3.165 2.798 -3.378 -3.165 2.798 0.013 0.021 -0.012 0.000
H23 -3.922 -0.891 3.628 -3.922 -0.891 3.628 0.018 -0.005 -0.026 0.000
H24 -2.773 1.070 2.650 -2.773 1.070 2.650 0.003 0.000 -0.003 0.000
H25 -1.105 0.775 0.857 -1.105 0.775 0.857 -0.001 0.017 -0.004 0.000

Sum of the work: 1.104 eV. Energy above the relaxed shape: 1.308 eV